Proton affinities, computed (gas phase, 298.15 K, ±0.02 eV):

**C#Cc1nc(CO)co1**

ion formed	atom	proton affinity (eV)
C#Cc1[nH+]c(CO)co1	N	9.370

**C#Cc1nc(Cl)co1**

ion formed	atom	proton affinity (eV)
C#Cc1[nH+]c(Cl)co1	N	8.927

**C#Cc1nc(N)co1**

ion formed	atom	proton affinity (eV)
C#Cc1[nH+]c(N)co1	N	9.267

**C#Cc1nc(O)co1**

ion formed	atom	proton affinity (eV)
C#Cc1[nH+]c(O)co1	N	9.030
C#Cc1nc([OH2+])co1	O	7.230